**Bond strengths (computed, gas phase, 298.15 K, machine-learned potential, ±0.5 kcal/mol)**

**OCN1CCN(O)CC1**

bond: radicals formed | bond dissociation enthalpy (kcal/mol)
- O-H: [O]CN1CCN(O)CC1 + [H] | 105.1
- C-H: OCN1C[CH]N(O)CC1 + [H] | 96.5
- C-H: O[CH]N1CCN(O)CC1 + [H] | 94.1
- C-H: OCN1[CH]CN(O)CC1 + [H] | 94.0
- C-O: [OH] + [CH2]N1CCN(O)CC1 | 90.7
- C-N: [CH2]O + ON1CC[N]CC1 | 82.2
- O-H: [O]N1CCN(CO)CC1 + [H] | 75.2
- N-O: OCN1CC[N]CC1 + [OH] | 63.6

**Nc1ccc2nc(C3CC3)[nH]c2c1**

- C-C: Nc1ccc2n[c][nH]c2c1 + [CH]1CC1 | 119.3
- C-H: Nc1c[c]c2nc(C3CC3)[nH]c2c1 + [H] | 114.2
- C-H: Nc1[c]c2[nH]c(C3CC3)nc2cc1 + [H] | 114.0
- C-H: Nc1[c]cc2nc(C3CC3)[nH]c2c1 + [H] | 113.5
- C-H: Nc1ccc2nc(C3[CH]C3)[nH]c2c1 + [H] | 108.8
- C-N: [NH2] + [c]1ccc2nc(C3CC3)[nH]c2c1 | 103.0
- C-H: Nc1ccc2nc([C]3CC3)[nH]c2c1 + [H] | 99.3
- N-H: Nc1ccc2c(c1)[N]C(C1CC1)=N2 + [H] | 88.5
- N-H: [NH]c1ccc2nc(C3CC3)[nH]c2c1 + [H] | 87.4

**C=C(C)C1CC1**

- C-H: [CH]=C(C)C1CC1 + [H] | 112.0
- C-H: C=C(C)C1[CH]C1 + [H] | 108.6
- C-C: C=[C]C + [CH]1CC1 | 107.6
- C-C: C=[C]C1CC1 + [CH3] | 98.1
- C-H: C=C(C)[C]1CC1 + [H] | 96.1
- C-H: [CH2]C(=C)C1CC1 + [H] | 89.3

**ClCNc1nn[nH]n1**

- C-N: [NH]CCl + [c]1nn[nH]n1 | 113.9
- N-H: ClC[N]c1nn[nH]n1 + [H] | 98.6
- N-H: ClCNC1=N[N]N=N1 + [H] | 97.9
- C-H: Cl[CH]Nc1nn[nH]n1 + [H] | 95.7
- C-N: [CH2]Cl + [NH]c1nn[nH]n1 | 80.2
- C-Cl: [Cl] + [CH2]Nc1nn[nH]n1 | 78.9

**Cc1ccc(C2=CC2)cc1**

- C-C: Cc1cc[c]cc1 + [C]1=CC1 | 118.3
- C-H: Cc1c[c]c(C2=CC2)cc1 + [H] | 113.3
- C-H: Cc1[c]cc(C2=CC2)cc1 + [H] | 112.5
- C-H: Cc1ccc(C2=[C]C2)cc1 + [H] | 109.3
- C-C: [CH3] + [c]1ccc(C2=CC2)cc1 | 103.5
- C-H: Cc1ccc(C2=C[CH]2)cc1 + [H] | 98.7
- C-H: [CH2]c1ccc(C2=CC2)cc1 + [H] | 88.0

**O=Cc1ccc(S)[nH]1**

- C-H: O=Cc1c[c]c(S)[nH]1 + [H] | 120.2
- C-H: O=Cc1[c]cc(S)[nH]1 + [H] | 119.6
- C-C: [CH]=O + Sc1cc[c][nH]1 | 109.6
- C-S: O=Cc1cc[c][nH]1 + [SH] | 94.4
- C-H: O=[C]c1ccc(S)[nH]1 + [H] | 92.2
- N-H: O=CC1=CC=C(S)[N]1 + [H] | 90.1
- S-H: O=Cc1ccc([S])[nH]1 + [H] | 73.2